Calculated bonds broken and formed (gas phase, 298.15 K, bond dissociation enthalpies in kJ/mol, ±2 kJ/mol)

C=COC(C=C)C(C)C + O (water) → C=COC(C=CO)C(C)C + [H][H] (hydrogen); broken C-H in C=COC(C=C)C(C)C 464, O-H in O (water) 496; formed C-O in C=COC(C=CO)C(C)C 466, H-H in [H][H] (hydrogen) 435; ΔH 960 - 901 = 59 kJ/mol

C=COC(C=C)C(F)(F)F + Cl (hydrogen chloride) → C=COC(Cl)(C=C)C(F)(F)F + [H][H] (hydrogen); broken C-H in C=COC(C=C)C(F)(F)F 358, Cl-H in Cl (hydrogen chloride) 431; formed C-Cl in C=COC(Cl)(C=C)C(F)(F)F 281, H-H in [H][H] (hydrogen) 435; ΔH 789 - 716 = 73 kJ/mol

C=COC(C=C)C1CC1 + [H][H] (hydrogen) → C=COCC1CC1 + C=C (ethylene); broken C-C in C=COC(C=C)C1CC1 401, H-H in [H][H] (hydrogen) 435; formed C-H in C=COCC1CC1 399, C-H in C=C (ethylene) 462; ΔH 836 - 861 = -25 kJ/mol

C=COC(C=C)CC + [H][H] (hydrogen) → C=COC(C)C=C + C (methane); broken C-C in C=COC(C=C)CC 382, H-H in [H][H] (hydrogen) 435; formed C-H in C=COC(C)C=C 431, C-H in C (methane) 438; ΔH 817 - 869 = -52 kJ/mol

C=COC(C=C)CC(=O)O + ClCl (chlorine) → O=C(O)CCl + C=COC(Cl)C=C; broken C-C in C=COC(C=C)CC(=O)O 291, Cl-Cl in ClCl (chlorine) 242; formed C-Cl in O=C(O)CCl 317, C-Cl in C=COC(Cl)C=C 287; ΔH 533 - 604 = -71 kJ/mol

C=COC(C=C)CC(C)=O + ClCl (chlorine) → C=COC(Cl)CC(C)=O + C=CCl (vinyl chloride); broken C-C in C=COC(C=C)CC(C)=O 408, Cl-Cl in ClCl (chlorine) 242; formed C-Cl in C=COC(Cl)CC(C)=O 347, C-Cl in C=CCl (vinyl chloride) 396; ΔH 650 - 743 = -93 kJ/mol

C=COC(C=C)CCl + CCl (chloromethane) → C=COC(C)CCl + C=CCl (vinyl chloride); broken C-C in C=COC(C=C)CCl 400, C-Cl in CCl (chloromethane) 350; formed C-C in C=COC(C)CCl 363, C-Cl in C=CCl (vinyl chloride) 396; ΔH 750 - 759 = -9 kJ/mol